**Isomers, computed (gas phase, 298.15 K)**

**C15H18O2 (±0.3 kcal/mol)**

| isomer | enthalpy above the lowest of these (kcal/mol) |
| --- | --- |
| COc1ccc(/C=C/[C@H](C=O)C2CCC2)cc1 | 0.0 |
| COc1ccc(/C=C\[C@H](C=O)C2CCC2)cc1 | 1.8 |

**C11H14N2 (±0.6 kcal/mol)**

| isomer | enthalpy above the lowest of these (kcal/mol) |
| --- | --- |
| c1cc([C@H]2N[C@@H]2C2CCC2)ccn1 | 39.9 |
| C=C(/C=C/c1ccc(N)cc1)CN | 14.2 |
| C#Cc1cc(C(C)(C)C)nnc1C | 49.0 |
| N=C(CC1CC1)c1ccc(N)cc1 | 16.3 |
| C#CCNc1cccc(N(C)C)c1 | 51.3 |
| C#Cc1nc(CCC)ncc1CC | 31.6 |
| N#Cc1ccc(CCCCN)cc1 | 0.0 |
| NCC=C=CCc1ccc(N)cc1 | 31.1 |

**C16H12ClN3 (±0.9 kcal/mol)**

| isomer | enthalpy above the lowest of these (kcal/mol) |
| --- | --- |
| C#Cc1cc2cc(CCl)ccc2cc1Cn1cncn1 | 0.0 |
| C#Cc1cc(C=C)cc(Cl)c1/N=C/c1cncc(N)c1 | 21.8 |

**C6H13N3O (±0.5 kcal/mol)**

| isomer | enthalpy above the lowest of these (kcal/mol) |
| --- | --- |
| NC[C@H]1CN[C@@H](C(N)=O)C1 | 0.0 |
| NC[C@H]1NCC[C@@H]1/C=N\O | 52.5 |
| C=CN(N)[C@H]1CC[C@@H]1NO | 99.1 |
| NC[C@H]1CCN(/C=N/O)C1 | 53.2 |